Enthalpies of isomers, calculated (gas phase, 298.15 K)

C15H15NS (±0.3 kcal/mol)

isomer                              ΔH relative to the lowest isomer listed (kcal/mol)
C=CC/C=C\S[C@@H](C=C)c1ccc(C#N)cc1  1.0
C=CC/C=C/S[C@@H](C=C)c1ccc(C#N)cc1  0.0

C4H8BNO3 (±0.19 kcal/mol)

isomer             ΔH relative to the lowest isomer listed (kcal/mol)
C=CC/C(=N\O)B(O)O  0.0
C=CC/C(=N/O)B(O)O  1.2

C5H8ClNO2 (±0.4 kcal/mol)

isomer                    ΔH relative to the lowest isomer listed (kcal/mol)
O=C(O)C[N@@]1C[C@@H]1CCl  12.3
CC(=O)O[C@@H]1C[N@@]1CCl  16.1
NCC(=O)/C=C(\O)CCl        0.0
O=C1C[C@@H](CO)CN1Cl      15.6

C14H11N5O2S (±0.9 kcal/mol)

isomer                                    ΔH relative to the lowest isomer listed (kcal/mol)
CN(c1cccnc1C#N)c1cc(C#N)cnc1S(C)(=O)=O    30.2
N#Cc1cccc(NS(=O)(=O)c2cccc3[nH]ncc23)c1N  0.0

C11H10O4 (±0.2 kcal/mol)

isomer                         ΔH relative to the lowest isomer listed (kcal/mol)
C=C/C=C(/C(=O)OC(C)=O)c1ccco1  0.0
C=C/C=C(\C(=O)OC(C)=O)c1ccco1  0.8

C5H9NOS (±0.18 kcal/mol)

isomer        ΔH relative to the lowest isomer listed (kcal/mol)
CSC/N=C\CC=O  3.0
CSC/N=C/CC=O  0.0

C9H14O3S (±0.2 kcal/mol)

isomer                               ΔH relative to the lowest isomer listed (kcal/mol)
C=C[C@@H]1C[C@H](S(C)(=O)=O)CCC1=O   0.0
C=C[C@@H]1C[C@@H](S(C)(=O)=O)CCC1=O  0.5

C12H11N5O2 (±0.3 kcal/mol)

isomer                             ΔH relative to the lowest isomer listed (kcal/mol)
Cc1ccc(C(=O)O)nc1/N=C/c1ccnc(N)n1  0.0
Cc1ccc(C(=O)O)nc1/N=C\c1ccnc(N)n1  4.2